## Bond lengths and angles, calculated (gas phase, atoms numbered as in the SMILES, hydrogens last)

### COc1cccc(C(=O)OCCO)c1

| bond | length (Å) |
| --- | --- |
| C1-O2 | 1.416 |
| O2-C3 | 1.356 |
| C3:C4 | 1.399 |
| C4:C5 | 1.384 |
| C5:C6 | 1.393 |
| C6:C7 | 1.389 |
| C7-C8 | 1.485 |
| C8=O9 | 1.213 |
| C8-O10 | 1.334 |
| O10-C11 | 1.445 |
| C11-C12 | 1.519 |
| C12-O13 | 1.408 |
| C7:C14 | 1.398 |
| C14:C3 | 1.388 |
| C1-H15 | 1.091 |
| C1-H16 | 1.084 |
| C1-H17 | 1.091 |
| C4-H18 | 1.080 |
| C5-H19 | 1.081 |
| C6-H20 | 1.078 |
| C11-H21 | 1.089 |
| C11-H22 | 1.086 |
| C12-H23 | 1.096 |
| C12-H24 | 1.090 |
| O13-H25 | 0.965 |
| C14-H26 | 1.078 |

| angle | value (degrees) |
| --- | --- |
| C1-O2-C3 | 116.7 |
| O2-C3-C4 | 115.8 |
| O2-C3-C14 | 124.3 |
| C4-C3-C14 | 119.9 |
| C3-C4-C5 | 120.1 |
| C4-C5-C6 | 120.6 |
| C5-C6-C7 | 118.9 |
| C6-C7-C8 | 122.0 |
| C6-C7-C14 | 121.1 |
| C8-C7-C14 | 116.9 |
| C7-C8-O9 | 123.5 |
| C7-C8-O10 | 112.9 |
| O9-C8-O10 | 123.6 |
| C8-O10-C11 | 117.0 |

### C[C@@H]1N[C@@H](/C=C(\CCO)[C@H]2CCCCCCS2)S[C@@H]1CCO

| bond | length (Å) |
| --- | --- |
| C1-C2 | 1.517 |
| C2-N3 | 1.469 |
| N3-C4 | 1.475 |
| C4-C5 | 1.494 |
| C5=C6 | 1.341 |
| C6-C7 | 1.510 |
| C7-C8 | 1.520 |
| C8-O9 | 1.421 |
| C6-C10 | 1.509 |
| C10-C11 | 1.529 |
| C11-C12 | 1.525 |
| C12-C13 | 1.528 |
| C13-C14 | 1.538 |
| C14-C15 | 1.527 |
| C15-C16 | 1.524 |
| C16-S17 | 1.817 |
| C4-S18 | 1.836 |
| S18-C19 | 1.823 |
| C19-C20 | 1.533 |
| C20-C21 | 1.523 |
| C21-O22 | 1.413 |
| C19-C2 | 1.529 |
| S17-C10 | 1.837 |
| C1-H23 | 1.090 |
| C1-H24 | 1.090 |
| C1-H25 | 1.088 |
| C2-H26 | 1.097 |
| N3-H27 | 1.014 |
| C4-H28 | 1.088 |
| C5-H29 | 1.086 |
| C7-H30 | 1.089 |
| C7-H31 | 1.091 |
| C8-H32 | 1.094 |
| C8-H33 | 1.092 |
| O9-H34 | 0.958 |
| C10-H35 | 1.093 |
| C11-H36 | 1.093 |
| C11-H37 | 1.091 |
| C12-H38 | 1.093 |
| C12-H39 | 1.093 |
| C13-H40 | 1.091 |
| C13-H41 | 1.089 |
| C14-H42 | 1.091 |
| C14-H43 | 1.094 |
| C15-H44 | 1.094 |
| C15-H45 | 1.093 |
| C16-H46 | 1.090 |
| C16-H47 | 1.089 |
| C19-H48 | 1.091 |
| C20-H49 | 1.093 |
| C20-H50 | 1.093 |
| C21-H51 | 1.095 |
| C21-H52 | 1.089 |
| O22-H53 | 0.973 |

| angle | value (degrees) |
| --- | --- |
| C1-C2-N3 | 110.7 |
| C1-C2-C19 | 115.4 |
| N3-C2-C19 | 104.9 |
| C2-N3-C4 | 110.5 |
| N3-C4-C5 | 113.1 |
| N3-C4-S18 | 105.1 |
| C5-C4-S18 | 110.7 |
| C4-C5-C6 | 125.5 |
| C5-C6-C7 | 123.0 |
| C5-C6-C10 | 119.0 |
| C7-C6-C10 | 118.0 |
| C6-C7-C8 | 112.9 |
| C7-C8-O9 | 106.9 |
| C6-C10-C11 | 111.9 |

### C[C@@H]1N[C@H](/C=C(/CCO)[C@@H]2CCCCCCS2)S[C@@H]1CCO

| bond | length (Å) |
| --- | --- |
| C1-C2 | 1.517 |
| C2-N3 | 1.455 |
| N3-C4 | 1.452 |
| C4-C5 | 1.506 |
| C5=C6 | 1.338 |
| C6-C7 | 1.512 |
| C7-C8 | 1.520 |
| C8-O9 | 1.416 |
| C6-C10 | 1.508 |
| C10-C11 | 1.549 |
| C11-C12 | 1.535 |
| C12-C13 | 1.532 |
| C13-C14 | 1.528 |
| C14-C15 | 1.533 |
| C15-C16 | 1.527 |
| C16-S17 | 1.814 |
| C4-S18 | 1.872 |
| S18-C19 | 1.814 |
| C19-C20 | 1.539 |
| C20-C21 | 1.519 |
| C21-O22 | 1.435 |
| C19-C2 | 1.545 |
| S17-C10 | 1.831 |
| C1-H23 | 1.090 |
| C1-H24 | 1.089 |
| C1-H25 | 1.088 |
| C2-H26 | 1.093 |
| N3-H27 | 1.015 |
| C4-H28 | 1.091 |
| C5-H29 | 1.083 |
| C7-H30 | 1.092 |
| C7-H31 | 1.094 |
| C8-H32 | 1.089 |
| C8-H33 | 1.094 |
| O9-H34 | 0.964 |
| C10-H35 | 1.088 |
| C11-H36 | 1.092 |
| C11-H37 | 1.093 |
| C12-H38 | 1.092 |
| C12-H39 | 1.092 |
| C13-H40 | 1.093 |
| C13-H41 | 1.094 |
| C14-H42 | 1.091 |
| C14-H43 | 1.091 |
| C15-H44 | 1.090 |
| C15-H45 | 1.092 |
| C16-H46 | 1.091 |
| C16-H47 | 1.090 |
| C19-H48 | 1.091 |
| C20-H49 | 1.094 |
| C20-H50 | 1.093 |
| C21-H51 | 1.090 |
| C21-H52 | 1.089 |
| O22-H53 | 0.958 |

| angle | value (degrees) |
| --- | --- |
| C1-C2-N3 | 110.6 |
| C1-C2-C19 | 115.1 |
| N3-C2-C19 | 108.2 |
| C2-N3-C4 | 110.2 |
| N3-C4-C5 | 110.7 |
| N3-C4-S18 | 107.6 |
| C5-C4-S18 | 111.8 |
| C4-C5-C6 | 124.5 |
| C5-C6-C7 | 122.1 |
| C5-C6-C10 | 121.6 |
| C7-C6-C10 | 116.2 |
| C6-C7-C8 | 115.0 |
| C7-C8-O9 | 113.0 |
| C6-C10-C11 | 110.5 |

### C=CO[C@@H](/C=C\CO)OC

| bond | length (Å) |
| --- | --- |
| C1=C2 | 1.329 |
| C2-O3 | 1.367 |
| O3-C4 | 1.415 |
| C4-C5 | 1.506 |
| C5=C6 | 1.335 |
| C6-C7 | 1.498 |
| C7-O8 | 1.408 |
| C4-O9 | 1.410 |
| O9-C10 | 1.426 |
| C1-H11 | 1.077 |
| C1-H12 | 1.079 |
| C2-H13 | 1.082 |
| C4-H14 | 1.091 |
| C5-H15 | 1.082 |
| C6-H16 | 1.085 |
| C7-H17 | 1.097 |
| C7-H18 | 1.091 |
| O8-H19 | 0.965 |
| C10-H20 | 1.093 |
| C10-H21 | 1.085 |
| C10-H22 | 1.088 |

| angle | value (degrees) |
| --- | --- |
| C1-C2-O3 | 121.2 |
| C2-O3-C4 | 115.1 |
| O3-C4-C5 | 110.9 |
| O3-C4-O9 | 111.1 |
| C5-C4-O9 | 109.2 |
| C4-C5-C6 | 127.6 |
| C5-C6-C7 | 129.5 |
| C6-C7-O8 | 115.7 |
| C4-O9-C10 | 112.1 |

### C=Cc1ccccc1B(O)O

| bond | length (Å) |
| --- | --- |
| C1=C2 | 1.337 |
| C2-C3 | 1.478 |
| C3:C4 | 1.397 |
| C4:C5 | 1.389 |
| C5:C6 | 1.390 |
| C6:C7 | 1.389 |
| C7:C8 | 1.400 |
| C8-B9 | 1.569 |
| B9-O10 | 1.363 |
| B9-O11 | 1.366 |
| C8:C3 | 1.409 |
| C1-H12 | 1.080 |
| C1-H13 | 1.082 |
| C2-H14 | 1.085 |
| C4-H15 | 1.082 |
| C5-H16 | 1.081 |
| C6-H17 | 1.081 |
| C7-H18 | 1.081 |
| O10-H19 | 0.959 |
| O11-H20 | 0.959 |

| angle | value (degrees) |
| --- | --- |
| C1-C2-C3 | 124.2 |
| C2-C3-C4 | 118.9 |
| C2-C3-C8 | 121.3 |
| C4-C3-C8 | 119.8 |
| C3-C4-C5 | 120.9 |
| C4-C5-C6 | 119.9 |
| C5-C6-C7 | 119.5 |
| C6-C7-C8 | 121.7 |
| C7-C8-B9 | 117.6 |
| C7-C8-C3 | 118.3 |
| B9-C8-C3 | 124.0 |
| C8-B9-O10 | 117.9 |
| C8-B9-O11 | 124.5 |
| O10-B9-O11 | 117.6 |

### CP(C)c1ccn(C(=O)O)n1

| bond | length (Å) |
| --- | --- |
| C1-P2 | 1.831 |
| P2-C3 | 1.839 |
| P2-C4 | 1.819 |
| C4:C5 | 1.426 |
| C5:C6 | 1.367 |
| C6:N7 | 1.360 |
| N7-C8 | 1.414 |
| C8=O9 | 1.193 |
| C8-O10 | 1.325 |
| N7:N11 | 1.359 |
| N11:C4 | 1.327 |
| C1-H12 | 1.089 |
| C1-H13 | 1.088 |
| C1-H14 | 1.089 |
| C3-H15 | 1.090 |
| C3-H16 | 1.089 |
| C3-H17 | 1.090 |
| C5-H18 | 1.075 |
| C6-H19 | 1.075 |
| O10-H20 | 0.974 |

| angle | value (degrees) |
| --- | --- |
| C1-P2-C3 | 100.1 |
| C1-P2-C4 | 99.4 |
| C3-P2-C4 | 98.3 |
| P2-C4-C5 | 126.9 |
| P2-C4-N11 | 122.6 |
| C5-C4-N11 | 110.5 |
| C4-C5-C6 | 105.6 |
| C5-C6-N7 | 106.3 |
| C6-N7-C8 | 127.5 |
| C6-N7-N11 | 112.4 |
| C8-N7-N11 | 120.2 |
| N7-C8-O9 | 122.1 |
| N7-C8-O10 | 112.3 |
| O9-C8-O10 | 125.7 |